## Computed reaction thermochemistry (gas phase, 298.15 K, ±3 kJ/mol)

reaction: type; reaction enthalpy (kJ/mol)
FC1CCN(Br)CC1 + ClCl = FC1(Cl)CCN(Br)CC1 + Cl: chlorination of a saturated carbon; -134.0
FC1CCN(Cl)CC1 + ClCl = FC1(Cl)CCN(Cl)CC1 + Cl: chlorination of a saturated carbon; -135.0